**Calculated isomers (isolated molecules, 298.15 K)**

**C5H6BrN (±0.014 eV)**

| isomer | enthalpy above the lowest of these (eV) |
| --- | --- |
| CC#C[C@H]1C[N@]1Br | 2.705 |
| C#CC/N=C/CBr | 1.596 |
| C#CC/C=N/CBr | 1.543 |
| BrN1C=CC=CC1 | 1.075 |
| C=C[C@H](C#N)CBr | 0.000 |

**C9H15N5 (±0.03 eV)**

| isomer | enthalpy above the lowest of these (eV) |
| --- | --- |
| NN[C@H]1CCCCc2nncnc2C1 | 0.270 |
| c1nnc(/N=N/C2CCCCCC2)[nH]1 | 0.000 |

**C14H13F3N4O2S (±0.015 eV)**

| isomer | enthalpy above the lowest of these (eV) |
| --- | --- |
| N#C[C@H]1C[C@H](C(=O)N[C@H]2SCC[C@@H]2OC(F)(F)F)c2ccnnc21 | 0.028 |
| N#C[C@H]1C[C@H](C(=O)N[C@@H]2SCC[C@H]2OC(F)(F)F)c2ccnnc21 | 0.022 |
| N#C[C@H]1C[C@@H](C(=O)N[C@H]2SCC[C@H]2OC(F)(F)F)c2ccnnc21 | 0.007 |
| N#C[C@H]1C[C@H](C(=O)N[C@@H]2SCC[C@@H]2OC(F)(F)F)c2ccnnc21 | 0.000 |

**C15H25FN2O3S (±0.04 eV)**

| isomer | enthalpy above the lowest of these (eV) |
| --- | --- |
| C#C[C@]1(S(C)(=O)=O)C[C@H](O)[C@H](CN[C@@H]2[C@@H](F)[C@@H]2C(C)(C)C)N1 | 3.171 |
| COC(=O)[C@H]1C[C@H](NC[C@H]2C[C@H]3CS[C@H](F)[C@H](O)[C@H]3C2)CN1 | 0.160 |
| O=C(OCF)[C@]12CCC[C@H]([C@H](O)N3CCCC3)[C@H]1NCSC2 | 0.000 |

**C18H31NO3S (±0.014 eV)**

| isomer | enthalpy above the lowest of these (eV) |
| --- | --- |
| O=S(=O)(N[C@@]12CCCC[C@H]1CCCC2)[C@H]1CCO[C@@H]2C[C@H]2CC1 | 0.659 |
| O=S(=O)(N[C@@]12CCCC[C@H]1CCCC2)[C@H]1CCO[C@H]2C[C@H]2CC1 | 0.462 |
| O=S(=O)(N[C@@]12CCCC[C@H]1CCCC2)[C@H]1CCO[C@H]2C[C@@H]2CC1 | 0.246 |
| O=S(=O)(N[C@@]12CCCC[C@H]1CCCC2)[C@H]1CCO[C@@H]2C[C@@H]2CC1 | 0.000 |

**C12H15NO (±0.01 eV)**

| isomer | enthalpy above the lowest of these (eV) |
| --- | --- |
| CC(=O)NC/C=C\c1ccc(C)cc1 | 0.085 |
| CC(=O)NC/C=C/c1ccc(C)cc1 | 0.000 |